# Computed geometry and vibrations (gas phase, Å, at the energy minimum)

## CN(/C=C\c1cccc(S)c1)c1nc2c([nH]1)C[C@@H]2[Si](C)(C)C, C17H23N3SSi

45
CN(/C=C\c1cccc(S)c1)c1nc2c([nH]1)C[C@@H]2[Si](C)(C)C C17H23N3SSi
C -2.7908 -2.5009 -0.1657
N -1.6126 -2.3164 0.6647
C -1.0635 -3.4531 1.2593
C 0.2294 -3.8254 1.3505
C 1.3853 -3.1884 0.7087
C 2.6073 -3.0921 1.3811
C 3.6827 -2.4361 0.7931
C 3.5491 -1.8429 -0.4567
C 2.3409 -1.9538 -1.1450
S 2.1833 -1.1971 -2.7328
C 1.2839 -2.6598 -0.5805
C -0.8996 -1.1483 0.4708
N -0.9730 -0.4017 -0.6230
C -0.0337 0.5779 -0.3527
C 0.5605 0.4239 0.8395
N -0.0506 -0.6621 1.4399
C 1.1515 1.8220 0.8703
C 0.4516 2.0102 -0.5535
Si -0.9439 3.2664 -0.6066
C -1.8751 3.0122 -2.2039
C -2.0819 2.9452 0.8415
C -0.2510 5.0007 -0.5172
H -2.5286 -2.8106 -1.1791
H -3.4119 -3.2692 0.2915
H -3.3425 -1.5673 -0.2232
H -1.8167 -4.0878 1.7115
H 0.4274 -4.6858 1.9771
H 2.7064 -3.5177 2.3713
H 4.6222 -2.3597 1.3224
H 4.3685 -1.2879 -0.8917
H 0.8759 -0.9273 -2.6152
H 0.3663 -2.7807 -1.1388
H 0.2352 -1.1919 2.2445
H 0.7494 2.4772 1.6438
H 2.2383 1.8879 0.8641
H 1.1600 2.1500 -1.3746
H -1.2287 3.1773 -3.0674
H -2.2531 1.9899 -2.2586
H -2.7226 3.6944 -2.2856
H -2.9576 3.5945 0.7921
H -2.4297 1.9105 0.8307
H -1.5916 3.1262 1.7990
H 0.4188 5.1994 -1.3551
H -1.0485 5.7451 -0.5449
H 0.3133 5.1529 0.4044

Frequencies (harmonic, cm-1): 18, 26, 35, 38, 45, 66, 85, 117, 125, 137, 144, 157, 162, 169, 183, 194, 202, 207, 214, 223, 229, 239, 260, 296, 310, 343, 366, 394, 413, 444, 475, 497, 517, 554, 570, 589, 597, 657, 679, 682, 688, 701, 702, 704, 723, 740, 761, 766, 769, 790, 813, 815, 859, 864, 868, 892, 905, 915, 928, 950, 955, 957, 987, 989, 1014, 1044, 1082, 1090, 1103, 1130, 1143, 1158, 1166, 1184, 1204, 1206, 1215, 1238, 1252, 1285, 1286, 1293, 1302, 1337, 1340, 1352, 1412, 1432, 1449, 1451, 1457, 1460, 1462, 1466, 1468, 1470, 1478, 1485, 1487, 1512, 1519, 1581, 1611, 1633, 1637, 1672, 2683, 3024, 3024, 3025, 3029, 3037, 3053, 3102, 3106, 3107, 3107, 3108, 3109, 3110, 3110, 3150, 3153, 3173, 3176, 3187, 3195, 3202, 3649
Zero-point energy: 228.6 kcal/mol
Entropy at 298.15 K (vibrations below 60 cm^-1 counted as 60): 687.5 J/(mol K)
Rotational constants (GHz): 0.374, 0.180, 0.153

## C#CN1C[C@@H](O)C[C@@](C(C)=O)(C(F)(F)F)C1, C10H12F3NO2

28
C#CN1C[C@@H](O)C[C@@](C(C)=O)(C(F)(F)F)C1 C10H12F3NO2
C -3.4567 -0.2228 -1.7827
C -2.3183 -0.2465 -1.3837
N -1.0559 -0.2929 -0.9043
C -0.0509 -0.8145 -1.8331
C 1.2009 -1.1870 -1.0536
O 2.2471 -1.5409 -1.9433
C 1.7061 -0.0072 -0.2442
C 0.5977 0.5848 0.6328
C 0.2201 -0.4134 1.7613
C -1.1458 -0.3248 2.3854
O 1.0231 -1.2476 2.1057
C 1.1168 1.8617 1.2843
F 1.4827 2.7690 0.3718
F 0.1814 2.4442 2.0520
F 2.1735 1.6280 2.0602
C -0.6182 0.9269 -0.2295
H -4.4586 -0.2144 -2.1302
H -0.4690 -1.6869 -2.3320
H 0.2080 -0.0681 -2.5945
H 0.9696 -2.0154 -0.3803
H 2.0855 -2.4274 -2.2707
H 2.0579 0.7543 -0.9427
H 2.5423 -0.3254 0.3725
H -1.3839 0.6945 2.6817
H -1.1747 -0.9834 3.2473
H -1.8908 -0.6470 1.6568
H -1.4419 1.3019 0.3714
H -0.3478 1.7000 -0.9580

Frequencies (harmonic, cm-1): 47, 60, 79, 106, 115, 132, 164, 178, 184, 232, 258, 293, 301, 322, 333, 346, 369, 384, 436, 446, 470, 516, 525, 536, 549, 562, 595, 634, 671, 722, 731, 861, 893, 904, 951, 964, 991, 1024, 1064, 1092, 1110, 1139, 1158, 1180, 1191, 1196, 1226, 1237, 1263, 1285, 1303, 1328, 1342, 1351, 1368, 1395, 1405, 1421, 1448, 1479, 1488, 1490, 1504, 1519, 1774, 2193, 2993, 3008, 3051, 3052, 3066, 3109, 3131, 3135, 3142, 3170, 3471, 3848
Zero-point energy: 134.4 kcal/mol
Entropy at 298.15 K (vibrations below 60 cm^-1 counted as 60): 522.4 J/(mol K)
Rotational constants (GHz): 0.669, 0.451, 0.383

## C#CN1C[C@@H](O)C[C@](C(C)=O)(C(F)(F)F)C1, C10H12F3NO2

28
C#CN1C[C@@H](O)C[C@](C(C)=O)(C(F)(F)F)C1 C10H12F3NO2
C -1.4001 -2.6155 2.4773
C -1.1607 -1.8456 1.5805
N -0.8803 -0.9534 0.6020
C -1.7755 -0.9946 -0.5599
C -1.6264 0.3253 -1.2922
O -2.1390 1.3789 -0.4994
C -0.1738 0.5537 -1.7099
C 0.8223 0.3658 -0.5545
C 0.8268 1.6198 0.3653
C 0.9916 1.4372 1.8505
O 0.7358 2.7130 -0.1359
C 2.2314 0.2616 -1.1348
F 2.3740 -0.8296 -1.9000
F 3.1484 0.1692 -0.1564
F 2.5519 1.3100 -1.8837
C 0.5281 -0.9332 0.2010
H -1.6222 -3.2797 3.2737
H -2.7959 -1.1132 -0.2046
H -1.5212 -1.8383 -1.2131
H -2.2383 0.3057 -2.1937
H -1.8770 1.2106 0.4107
H -0.0672 1.5588 -2.1107
H 0.0693 -0.1622 -2.4982
H 0.1948 0.8132 2.2550
H 0.9768 2.4147 2.3210
H 1.9393 0.9420 2.0629
H 1.1427 -1.0234 1.0922
H 0.7445 -1.7908 -0.4451

Frequencies (harmonic, cm-1): 35, 64, 71, 99, 114, 130, 159, 191, 209, 237, 259, 299, 328, 340, 346, 360, 385, 440, 444, 452, 505, 528, 531, 542, 557, 591, 613, 663, 671, 722, 750, 830, 865, 900, 948, 958, 970, 997, 1043, 1068, 1097, 1124, 1147, 1186, 1192, 1196, 1216, 1246, 1270, 1278, 1299, 1343, 1347, 1357, 1381, 1395, 1399, 1421, 1432, 1477, 1479, 1488, 1496, 1519, 1778, 2194, 2996, 3016, 3048, 3053, 3084, 3121, 3127, 3134, 3136, 3167, 3471, 3797
Zero-point energy: 134.6 kcal/mol
Entropy at 298.15 K (vibrations below 60 cm^-1 counted as 60): 517.8 J/(mol K)
Rotational constants (GHz): 0.748, 0.442, 0.405

## CC(=O)c1nc(N(C)C)cs1, C7H10N2OS

21
CC(=O)c1nc(N(C)C)cs1 C7H10N2OS
C -1.2825 -3.0082 -1.3217
C -0.7703 -2.9681 0.0883
O -0.8130 -3.9172 0.8441
C -0.1877 -1.6844 0.5501
N -0.0842 -0.6148 -0.1960
C 0.4972 0.4055 0.5053
N 0.7540 1.6024 -0.1380
C 1.1999 2.6779 0.7188
C -0.2103 2.0068 -1.1478
C 0.8133 0.0917 1.8125
S 0.4073 -1.5320 2.1496
H -0.4726 -2.7843 -2.0144
H -1.6950 -3.9916 -1.5214
H -2.0391 -2.2377 -1.4621
H 0.4403 2.9727 1.4549
H 1.4378 3.5401 0.1010
H 2.1030 2.3816 1.2493
H -0.4168 1.1710 -1.8068
H 0.2172 2.8216 -1.7276
H -1.1534 2.3471 -0.7030
H 1.2548 0.7199 2.5649

Frequencies (harmonic, cm-1): 55, 63, 109, 123, 128, 178, 211, 225, 263, 320, 330, 368, 422, 482, 539, 562, 610, 622, 687, 732, 747, 882, 919, 950, 1022, 1044, 1084, 1087, 1129, 1166, 1180, 1253, 1312, 1316, 1377, 1402, 1444, 1461, 1468, 1475, 1492, 1498, 1505, 1513, 1524, 1585, 1746, 2974, 2986, 3057, 3087, 3101, 3130, 3136, 3168, 3172, 3269
Zero-point energy: 103.9 kcal/mol
Entropy at 298.15 K (vibrations below 60 cm^-1 counted as 60): 448.6 J/(mol K)
Rotational constants (GHz): 1.866, 0.635, 0.481

## CC(C)/C=C/[Si](C)(C)C, C8H18Si

27
CC(C)/C=C/[Si](C)(C)C C8H18Si
C -0.1940 -2.1834 -2.5264
C -1.1369 -1.4357 -1.5855
C -2.1503 -2.3983 -0.9698
C -0.3549 -0.7414 -0.5098
C -0.3093 0.5812 -0.3009
Si 0.6903 1.4003 1.0367
C 1.9257 2.5652 0.2538
C -0.4482 2.3814 2.1487
C 1.5869 0.0987 2.0319
H 0.5136 -1.5023 -2.9969
H 0.3751 -2.9349 -1.9762
H -0.7545 -2.6950 -3.3090
H -1.6746 -0.6745 -2.1567
H -2.7177 -2.9115 -1.7465
H -2.8497 -1.8718 -0.3220
H -1.6404 -3.1557 -0.3716
H 0.2175 -1.4062 0.1368
H -0.8989 1.2010 -0.9766
H 2.6162 2.0252 -0.3950
H 2.5123 3.0852 1.0128
H 1.4214 3.3201 -0.3514
H 0.1120 2.8981 2.9296
H -0.9963 3.1339 1.5797
H -1.1791 1.7320 2.6318
H 0.8880 -0.5855 2.5149
H 2.2566 -0.4909 1.4044
H 2.1891 0.5650 2.8132

Frequencies (harmonic, cm-1): 28, 67, 95, 97, 154, 171, 176, 183, 188, 204, 227, 234, 262, 280, 301, 402, 409, 459, 622, 675, 700, 701, 736, 754, 782, 826, 852, 862, 870, 890, 931, 966, 975, 1019, 1135, 1140, 1201, 1256, 1286, 1286, 1294, 1331, 1348, 1357, 1399, 1418, 1458, 1461, 1462, 1470, 1471, 1479, 1494, 1496, 1508, 1516, 1664, 3026, 3026, 3028, 3028, 3029, 3035, 3086, 3098, 3100, 3106, 3108, 3109, 3111, 3112, 3113, 3113, 3116, 3118
Zero-point energy: 149.4 kcal/mol
Entropy at 298.15 K (vibrations below 60 cm^-1 counted as 60): 484.9 J/(mol K)
Rotational constants (GHz): 2.275, 0.588, 0.560

## CC(C)/C=C\[Si](C)(C)C, C8H18Si

27
CC(C)/C=C\[Si](C)(C)C C8H18Si
C 2.1414 0.6217 -1.9311
C 0.9893 1.0716 -1.0354
C 0.9028 2.5960 -0.9920
C -0.3049 0.4945 -1.5273
C -1.1255 -0.3199 -0.8480
Si -0.9022 -0.9654 0.8922
C -0.8290 0.4421 2.1233
C -2.3883 -2.0310 1.2756
C 0.6460 -2.0073 1.0297
H 1.9758 0.9521 -2.9582
H 2.2326 -0.4638 -1.9370
H 3.0858 1.0464 -1.5898
H 1.1780 0.7084 -0.0232
H 0.6981 2.9933 -1.9879
H 0.1047 2.9244 -0.3272
H 1.8423 3.0271 -0.6453
H -0.5677 0.7934 -2.5418
H -2.0240 -0.6352 -1.3749
H 0.0140 1.1072 1.9338
H -0.7297 0.0593 3.1407
H -1.7395 1.0408 2.0777
H -2.3388 -2.4261 2.2912
H -3.3136 -1.4603 1.1845
H -2.4507 -2.8781 0.5909
H 1.5465 -1.4313 0.8143
H 0.7451 -2.4176 2.0364
H 0.6115 -2.8424 0.3288

Frequencies (harmonic, cm-1): 27, 63, 96, 132, 142, 151, 167, 170, 204, 217, 228, 230, 257, 281, 338, 380, 468, 564, 611, 676, 688, 700, 705, 734, 777, 780, 846, 862, 865, 884, 932, 954, 976, 1020, 1119, 1138, 1198, 1257, 1286, 1287, 1294, 1335, 1347, 1399, 1400, 1419, 1457, 1460, 1460, 1469, 1471, 1477, 1494, 1496, 1508, 1516, 1653, 3026, 3026, 3026, 3027, 3028, 3052, 3085, 3099, 3105, 3107, 3108, 3110, 3111, 3113, 3113, 3113, 3115, 3116
Zero-point energy: 149.5 kcal/mol
Entropy at 298.15 K (vibrations below 60 cm^-1 counted as 60): 481.3 J/(mol K)
Rotational constants (GHz): 2.105, 0.739, 0.711